## Calculated tautomeric equilibria (gas phase, 298.15 K, machine-learned potential, ±2 kJ/mol)

tautomer A	tautomer B	ΔH (A to B) (kJ/mol)	ΔG (A to B) (kJ/mol)
CN(C)C1CC=C(O)C(CN)C1	CN(C)C1CCC(=O)C(CN)C1	-32.0	-33.8
CN(C)C1CCC(O)=C(CN)C1	CN(C)C1CCC(=O)C(CN)C1	-25.3	-26.3
CCc1ccnc(O)c1	CCc1cc[nH]c(=O)c1	2.0	1.5
CC(=O)N=C1C=C(O)CC(F)=N1	CC(=O)Nc1cc(O)cc(F)n1	-124.0	-122.3
CC(=O)N=C1CC(=O)C=C(F)N1	CC(=O)Nc1cc(O)cc(F)n1	-85.1	-84.1
CC(=O)N=c1cc(O)cc(F)[nH]1	CC(=O)Nc1cc(O)cc(F)n1	-57.2	-59.2
CC(O)=Nc1cc(O)cc(F)n1	CC(=O)Nc1cc(O)cc(F)n1	-30.5	-33.9